Tautomers (calculated, isolated molecules, 298.15 K, from a machine-learned potential, ±0.4 kcal/mol):

| tautomer A | tautomer B | ΔH (A to B) (kcal/mol) | ΔG (A to B) (kcal/mol) |
| --- | --- | --- | --- |
| CC(=O)CCS(C)=O | C=C(O)CCS(C)=O | 12.1 | 12.5 |
| CC(=O)CCS(C)=O | CC(O)=CCS(C)=O | 4.7 | 5.8 |
| C#CCSCC(=O)O | C#CCSC=C(O)O | 18.1 | 18.0 |
| C#CCSCC(=O)OC | C#CCSC=C(O)OC | 23.8 | 23.7 |
| C#CCSCC(C)=O | C#CCSC=C(C)O | 5.4 | 5.7 |
| C#CCSCC(C)=O | C#CCSCC(=C)O | 10.1 | 10.8 |
| C=CCSCC(=O)OC | C=CCSC=C(O)OC | 24.9 | 24.8 |
| C=CCSCC(N)=O | C=CCSC=C(N)O | 20.6 | 20.4 |
| C=CCSCC(N)=O | C=CCSCC(=N)O | 13.0 | 13.2 |
| C=CCSCC=O | C=CCSC=CO | 5.3 | 5.4 |
| CC(=O)CCSCCN | CC(O)=CCSCCN | 11.1 | 10.8 |
| CC(=O)CCSCCN | C=C(O)CCSCCN | 11.2 | 12.5 |